# Geometry of CC(=O)Nc1cc(Sc2c3c(nn2[Si](C)(C)C)CCC[C@H]3F)c[nH]1, C16H23FN4OSSi, computed (isolated molecules, Å, at the energy minimum)

Rotational constants (GHz): 0.262, 0.145, 0.116

47
CC(=O)Nc1cc(Sc2c3c(nn2[Si](C)(C)C)CCC[C@H]3F)c[nH]1
C 5.35 3.05 -1.00
C 3.90 3.30 -0.70
O 3.33 4.32 -1.05
N 3.25 2.29 -0.04
C 1.90 2.28 0.30
C 1.19 1.30 0.94
C -0.15 1.80 1.04
S -1.52 0.99 1.78
C -1.42 -0.57 0.99
C -0.93 -1.75 1.51
C -1.08 -2.69 0.49
N -1.62 -2.15 -0.60
N -1.84 -0.84 -0.29
Si -2.32 0.20 -1.67
C -3.39 1.60 -1.09
C -3.28 -0.90 -2.81
C -0.75 0.80 -2.47
C -0.71 -4.13 0.63
C 0.26 -4.29 1.81
C -0.24 -3.55 3.05
C -0.29 -2.04 2.82
F 1.04 -1.57 2.80
C -0.18 3.04 0.46
N 1.08 3.33 0.02
H 5.91 3.94 -0.72
H 5.46 2.90 -2.07
H 5.75 2.18 -0.48
H 3.78 1.48 0.22
H 1.54 0.35 1.31
H -3.80 2.10 -1.97
H -4.22 1.23 -0.49
H -2.84 2.33 -0.50
H -2.68 -1.75 -3.14
H -4.17 -1.30 -2.31
H -3.60 -0.34 -3.68
H -0.15 1.38 -1.77
H -0.15 -0.05 -2.81
H -0.97 1.43 -3.33
H -1.62 -4.72 0.83
H -0.28 -4.51 -0.29
H 0.40 -5.34 2.04
H 1.23 -3.88 1.53
H -1.25 -3.89 3.30
H 0.40 -3.74 3.90
H -0.78 -1.52 3.64
H -0.99 3.74 0.33
H 1.42 4.16 -0.45